Bond dissociation enthalpies, computed (gas phase, 298.15 K, from a machine-learned potential, ±0.5 kcal/mol)

CC(C)COC=CCC(=O)O

{"bond": "C-C", "radicals_formed": "[CH3] (methyl radical) + C[CH]COC=CCC(=O)O", "bond_dissociation_enthalpy_kcal_per_mol": 89.8}
{"bond": "C-C", "radicals_formed": "C[CH]C (isopropyl radical) + [CH2]OC=CCC(=O)O", "bond_dissociation_enthalpy_kcal_per_mol": 87.2}
{"bond": "C-O", "radicals_formed": "[CH2]C(C)C + [O]C=CCC(=O)O", "bond_dissociation_enthalpy_kcal_per_mol": 63.6}
{"bond": "C-O", "radicals_formed": "CC(C)C[O] + [CH]=CCC(=O)O", "bond_dissociation_enthalpy_kcal_per_mol": 100.8}
{"bond": "C-C", "radicals_formed": "[CH]=COCC(C)C + [CH2]C(=O)O", "bond_dissociation_enthalpy_kcal_per_mol": 97.7}
{"bond": "C-C", "radicals_formed": "[CH2]C=COCC(C)C + O=[C]O", "bond_dissociation_enthalpy_kcal_per_mol": 77.2}
{"bond": "C-O", "radicals_formed": "CC(C)COC=CC[C]=O + [OH] (hydroxyl radical)", "bond_dissociation_enthalpy_kcal_per_mol": 109.0}
{"bond": "C-H", "radicals_formed": "[CH2]C(C)COC=CCC(=O)O + [H] (hydrogen atom)", "bond_dissociation_enthalpy_kcal_per_mol": 102.0}
{"bond": "C-H", "radicals_formed": "C[C](C)COC=CCC(=O)O + [H] (hydrogen atom)", "bond_dissociation_enthalpy_kcal_per_mol": 97.8}
{"bond": "C-H", "radicals_formed": "CC(C)[CH]OC=CCC(=O)O + [H] (hydrogen atom)", "bond_dissociation_enthalpy_kcal_per_mol": 97.1}
{"bond": "C-H", "radicals_formed": "CC(C)CO[C]=CCC(=O)O + [H] (hydrogen atom)", "bond_dissociation_enthalpy_kcal_per_mol": 108.8}
{"bond": "C-H", "radicals_formed": "CC(C)COC=[C]CC(=O)O + [H] (hydrogen atom)", "bond_dissociation_enthalpy_kcal_per_mol": 111.6}
{"bond": "C-H", "radicals_formed": "CC(C)COC=C[CH]C(=O)O + [H] (hydrogen atom)", "bond_dissociation_enthalpy_kcal_per_mol": 79.6}
{"bond": "O-H", "radicals_formed": "CC(C)COC=CCC([O])=O + [H] (hydrogen atom)", "bond_dissociation_enthalpy_kcal_per_mol": 109.1}

CCCC=CCOP(=O)(OC)OC

{"bond": "C-C", "radicals_formed": "[CH3] (methyl radical) + [CH2]CC=CCOP(=O)(OC)OC", "bond_dissociation_enthalpy_kcal_per_mol": 90.2}
{"bond": "C-C", "radicals_formed": "[CH2]C (ethyl radical) + [CH2]C=CCOP(=O)(OC)OC", "bond_dissociation_enthalpy_kcal_per_mol": 74.8}
{"bond": "C-C", "radicals_formed": "[CH2]CC + [CH]=CCOP(=O)(OC)OC", "bond_dissociation_enthalpy_kcal_per_mol": 102.7}
{"bond": "C-C", "radicals_formed": "[CH]=CCCC + [CH2]OP(=O)(OC)OC", "bond_dissociation_enthalpy_kcal_per_mol": 102.1}
{"bond": "C-O", "radicals_formed": "[CH2]C=CCCC + COP([O])(=O)OC", "bond_dissociation_enthalpy_kcal_per_mol": 77.9}
{"bond": "O-P", "radicals_formed": "CCCC=CC[O] + CO[P](=O)OC", "bond_dissociation_enthalpy_kcal_per_mol": 114.0}
{"bond": "O-P", "radicals_formed": "CCCC=CCO[P](=O)OC + C[O] (methoxy radical)", "bond_dissociation_enthalpy_kcal_per_mol": 113.7}
{"bond": "C-O", "radicals_formed": "CCCC=CCOP([O])(=O)OC + [CH3] (methyl radical)", "bond_dissociation_enthalpy_kcal_per_mol": 91.1}
{"bond": "C-H", "radicals_formed": "[CH2]CCC=CCOP(=O)(OC)OC + [H] (hydrogen atom)", "bond_dissociation_enthalpy_kcal_per_mol": 101.8}
{"bond": "C-H", "radicals_formed": "C[CH]CC=CCOP(=O)(OC)OC + [H] (hydrogen atom)", "bond_dissociation_enthalpy_kcal_per_mol": 99.1}
{"bond": "C-H", "radicals_formed": "CC[CH]C=CCOP(=O)(OC)OC + [H] (hydrogen atom)", "bond_dissociation_enthalpy_kcal_per_mol": 87.4}
{"bond": "C-H", "radicals_formed": "CCC[C]=CCOP(=O)(OC)OC + [H] (hydrogen atom)", "bond_dissociation_enthalpy_kcal_per_mol": 108.5}
{"bond": "C-H", "radicals_formed": "CCCC=[C]COP(=O)(OC)OC + [H] (hydrogen atom)", "bond_dissociation_enthalpy_kcal_per_mol": 110.4}
{"bond": "C-H", "radicals_formed": "CCCC=C[CH]OP(=O)(OC)OC + [H] (hydrogen atom)", "bond_dissociation_enthalpy_kcal_per_mol": 84.5}
{"bond": "C-H", "radicals_formed": "[CH2]OP(=O)(OC)OCC=CCCC + [H] (hydrogen atom)", "bond_dissociation_enthalpy_kcal_per_mol": 99.7}